Calculated bonds broken and formed (isolated molecules, 298.15 K, bond dissociation enthalpies in kcal/mol, from a machine-learned potential, ±0.6 kcal/mol)

Oc1cc(Cc2ccccc2)[nH]n1 + S → SCc1ccccc1 + Oc1cc[nH]n1
Broken: C-C in Oc1cc(Cc2ccccc2)[nH]n1 98.9, S-H in S 90.9
Formed: C-S in SCc1ccccc1 62.3, C-H in Oc1cc[nH]n1 119.3
ΔH = 189.8 - 181.6 = 8.2 kcal/mol